Calculated positions (Å), relaxed molecules. Atoms in no particular order

atom	x (Å)	y (Å)	z (Å)
H1	-0.16	-5.56	2.10
H2	-0.18	-3.06	0.29
F3	-1.35	4.68	-3.82
C4	-1.08	-2.60	2.16
C5	1.03	2.87	-1.83
N6	1.18	-1.92	1.34
H7	-2.08	-1.44	3.61
H8	1.84	-5.04	0.85
C9	0.13	-2.92	1.33
H10	-2.15	0.81	-1.11
H11	1.89	-0.05	0.83
C12	1.05	-0.72	0.68
F13	0.78	4.96	-3.64
C14	1.12	1.66	-1.16
F15	-0.53	5.66	-2.09
H16	-1.92	-3.28	2.04
H17	1.92	3.44	-2.06
C18	-0.02	0.90	-0.86
C19	-1.36	2.59	-2.00
C20	-0.33	4.65	-2.95
C21	-0.22	3.33	-2.26
H22	-0.37	-0.89	3.16
H23	2.10	1.30	-0.87
Si24	0.90	-4.56	1.88
C25	-1.18	-1.59	3.03
H26	-2.32	2.94	-2.33
C27	0.03	-0.35	-0.12
H28	1.78	-1.90	2.14
C29	-1.26	1.38	-1.31
H30	1.62	-4.31	3.14
H31	-0.85	-0.99	-0.19

SMILES: C=C[C@H]([SiH3])N/C=C/c1ccc(C(F)(F)F)cc1


atom	x (Å)	y (Å)	z (Å)
H1	3.76	1.48	-2.68
C2	-0.13	-0.36	-1.60
N3	-3.08	-1.12	1.24
C4	-2.45	-0.70	2.30
H5	-1.04	-0.83	-1.95
N6	-3.11	-0.78	3.60
C7	1.20	0.54	0.19
H8	2.84	0.84	-3.92
H9	0.76	-0.32	-3.54
O10	-2.18	-0.90	0.22
C11	-1.04	-0.35	0.71
C12	0.89	-0.07	-2.50
O13	-4.23	-1.23	3.65
H14	1.33	0.79	1.23
O15	-2.45	-0.37	4.54
H16	3.13	1.30	-0.35
H17	-0.47	0.19	2.77
C18	0.02	-0.06	-0.24
N19	3.11	0.77	-2.95
C20	-1.16	-0.20	2.06
C21	2.22	0.83	-0.71
C22	2.07	0.53	-2.06

SMILES: Nc1ccc(-c2cc([N+](=O)[O-])no2)cc1